Calculated bond lengths and angles of CN[C@]1(/C=N/O)CCCS[C@@H]1Cc1conn1 (gas phase, atoms numbered as in the SMILES, hydrogens last)

bond	length (Å)
C1-N2	1.461
N2-C3	1.469
C3-C4	1.520
C4=N5	1.271
N5-O6	1.402
C3-C7	1.532
C7-C8	1.524
C8-C9	1.520
C9-S10	1.808
S10-C11	1.813
C11-C12	1.534
C12-C13	1.485
C13:C14	1.352
C14:O15	1.334
O15:N16	1.422
N16:N17	1.255
C11-C3	1.542
N17:C13	1.382

angle	value (degrees)
C1-N2-C3	115.6
N2-C3-C4	111.2
N2-C3-C7	106.4
N2-C3-C11	108.9
C4-C3-C7	111.1
C4-C3-C11	107.8
C7-C3-C11	111.4
C3-C4-N5	119.0
C4-N5-O6	110.9
C3-C7-C8	114.6
C7-C8-C9	112.3
C8-C9-S10	112.2
C9-S10-C11	99.0
S10-C11-C12	112.3